# Conformers (computed, isolated molecules, atoms numbered as in the SMILES, hydrogens last, ±0.4 kJ/mol)

## C/C(=C\c1ccc(Cl)cc1)CCO

| conformer | shape | ΔE (kJ/mol) |
| --- | --- | --- |
| 1 | C2-C3-C4-C5 141°; C1-C2-C11-C12 -79°; C2-C11-C12-O13 -63°; C11-C12-O13-H26 51° | 0.0 |
| 2 | C2-C3-C4-C5 44°; C1-C2-C11-C12 -55°; C2-C11-C12-O13 -53°; C11-C12-O13-H26 -51° | 4.8 |
| 3 | C2-C3-C4-C5 -140°; C1-C2-C11-C12 -165°; C2-C11-C12-O13 64°; C11-C12-O13-H26 -54° | 5.3 |
| 4 | C2-C3-C4-C5 -143°; C1-C2-C11-C12 -65°; C2-C11-C12-O13 177°; C11-C12-O13-H26 63° | 6.4 |
| 5 | C2-C3-C4-C5 39°; C1-C2-C11-C12 -80°; C2-C11-C12-O13 65°; C11-C12-O13-H26 180° | 6.8 |

## C/C(=C/c1ccc(Cl)cc1)Cc1ccccc1

| conformer | shape | ΔE (kJ/mol) |
| --- | --- | --- |
| 1 | C2-C3-C4-C5 -39°; C1-C2-C11-C12 -76°; C2-C11-C12-C13 160° | 0.0 |
| 2 | C2-C3-C4-C5 -38°; C1-C2-C11-C12 -73°; C2-C11-C12-C13 -31° | 0.1 |
| 3 | C2-C3-C4-C5 130°; C1-C2-C11-C12 63°; C2-C11-C12-C13 66° | 3.3 |
| 4 | C2-C3-C4-C5 48°; C1-C2-C11-C12 -56°; C2-C11-C12-C13 117° | 3.4 |
| 5 | C2-C3-C4-C5 -55°; C1-C2-C11-C12 67°; C2-C11-C12-C13 -111° | 3.5 |

## C/C(=C\c1ccc(F)cc1)CC#N

| conformer | shape | ΔE (kJ/mol) |
| --- | --- | --- |
| 1 | C2-C3-C4-C5 -45°; C1-C2-C11-C12 -178° | 0.0 |
| 2 | C2-C3-C4-C5 -43°; C1-C2-C11-C12 58° | 0.9 |
| 3 | C2-C3-C4-C5 -90°; C1-C2-C11-C12 -180° | 5.1 |

## C/C(=C/c1ccc(F)cc1)N(C)C

| conformer | shape | ΔE (kJ/mol) |
| --- | --- | --- |
| 1 | C2-C3-C4-C5 164°; C1-C2-N11-C12 -19° | 0.0 |
| 2 | C2-C3-C4-C5 47°; C1-C2-N11-C12 44° | 3.1 |

## C/C(=C\c1ccc(N)cc1)C(F)F

| conformer | shape | ΔE (kJ/mol) |
| --- | --- | --- |
| 1 | C2-C3-C4-C5 -34°; C6-C7-N8-H20 -156°; C1-C2-C11-F12 58° | 0.0 |
| 2 | C2-C3-C4-C5 -147°; C6-C7-N8-H20 -26°; C1-C2-C11-F12 -178° | 4.8 |

## C/C(=C/c1ccc(N)cc1)C(N)=O

| conformer | shape | ΔE (kJ/mol) |
| --- | --- | --- |
| 1 | C2-C3-C4-C5 -38°; C6-C7-N8-H20 -157°; C1-C2-C11-N12 126°; C2-C11-N12-H24 19° | 0.0 |
| 2 | C2-C3-C4-C5 -39°; C6-C7-N8-H20 27°; C1-C2-C11-N12 127°; C2-C11-N12-H24 172° | 0.6 |